**Bond dissociation enthalpies of CCc1ccc2cc(C(=O)OC)oc2c1, calculated (gas phase, 298.15 K, machine-learned potential, ±0.03 eV)**

bond  radicals formed                      bond dissociation enthalpy (eV)
C-C   [CH3] + [CH2]c1ccc2cc(C(=O)OC)oc2c1  3.317
C-H   C[CH]c1ccc2cc(C(=O)OC)oc2c1 + [H]    3.741
C-O   CCc1ccc2cc(C([O])=O)oc2c1 + [CH3]    3.844
C-H   [CH2]OC(=O)c1cc2ccc(CC)cc2o1 + [H]   4.303
C-O   CCc1ccc2cc([C]=O)oc2c1 + C[O]        4.325
C-H   [CH2]Cc1ccc2cc(C(=O)OC)oc2c1 + [H]   4.410
C-C   [CH2]C + COC(=O)c1cc2cc[c]cc2o1      4.451
C-C   CCc1ccc2c[c]oc2c1 + CO[C]=O          4.904
C-H   CCc1[c]cc2cc(C(=O)OC)oc2c1 + [H]     4.908
C-H   CCc1c[c]c2cc(C(=O)OC)oc2c1 + [H]     4.924
C-H   CCc1[c]c2oc(C(=O)OC)cc2cc1 + [H]     4.996
C-H   CCc1ccc2[c]c(C(=O)OC)oc2c1 + [H]     5.242